# Calculated interaction energies of NC[C@@H]1C=CC1 and Clc1ccccc1, N···Cl (isolated molecules, molecules kept rigid in the shapes that they have in contact, zero with the same shapes far apart, machine-learned potential, ±0.4 kJ/mol)

distance (Å)	energy (kJ/mol)
3.27	-12.5
3.47	-17.4
3.67	-18.6
3.87	-17.9
4.07	-16.1
4.37	-13.0
4.67	-10.1
5.17	-6.4
5.67	-4.0
6.67	-1.7
7.67	-0.9
9.67	-0.3